Conformers (calculated, gas phase, atoms numbered as in the SMILES, hydrogens last, ±0.4 kJ/mol)

N#C[C@@H]1C[C@H]([C@@H](O)B(O)O)[C@@H](NO)c2ncsc21

conformer: shape | energy above the lowest (kJ/mol)
1: C4-C5-C6-O7 -62°; C5-C6-O7-H24 125°; C5-C6-B8-O9 58°; C6-B8-O9-H25 1°; C6-B8-O10-H26 -179°; hydrogen bond O7-H···O10 2.14 Å | 0.00
2: C4-C5-C6-O7 160°; C5-C6-O7-H24 146°; C5-C6-B8-O9 51°; C6-B8-O9-H25 178°; C6-B8-O10-H26 -180°; hydrogen bond O7-H···O10 2.13 Å; hydrogen bond N12-H···O7 2.12 Å; hydrogen bond O13-H···N15 2.18 Å | 15.20
3: C4-C5-C6-O7 -68°; C5-C6-O7-H24 139°; C5-C6-B8-O9 -134°; C6-B8-O9-H25 -180°; C6-B8-O10-H26 177°; hydrogen bond O7-H···O9 2.17 Å | 18.02

N#C[C@@H]1C[C@@H]([C@@H](O/C=N\O)[C@@](N)(O)CCc2cocc2Cl)S1

1: C4-C5-C6-O7 157°; C5-C6-O7-C8 -123°; C6-O7-C8-N9 -151°; C8-N9-O10-H29 -179°; C5-C6-C11-N12 -175° | 0.00
2: C4-C5-C6-O7 172°; C5-C6-O7-C8 -126°; C6-O7-C8-N9 -133°; C8-N9-O10-H29 177°; C5-C6-C11-N12 77°; hydrogen bond O13-H···O10 2.11 Å | 1.87
3: C4-C5-C6-O7 163°; C5-C6-O7-C8 41°; C6-O7-C8-N9 128°; C8-N9-O10-H29 180°; C5-C6-C11-N12 72°; hydrogen bond O13-H···O10 2.23 Å | 11.42
4: C4-C5-C6-O7 54°; C5-C6-O7-C8 -147°; C6-O7-C8-N9 -173°; C8-N9-O10-H29 180°; C5-C6-C11-N12 57° | 12.02
5: C4-C5-C6-O7 -83°; C5-C6-O7-C8 -82°; C6-O7-C8-N9 177°; C8-N9-O10-H29 -180°; C5-C6-C11-N12 177° | 23.62

N#C[C@H]1C[C@@H](/C=C/N=C\c2cnc3c(c2)[C@@H]2NCC[C@H]2OC3)C1

1: C4-C5-C6-C7 104°; C6-C7-N8-C9 150°; N8-C9-C10-C11 153° | 0.00
2: C4-C5-C6-C7 98°; C6-C7-N8-C9 137°; N8-C9-C10-C11 152° | 1.38
3: C4-C5-C6-C7 128°; C6-C7-N8-C9 94°; N8-C9-C10-C11 -156° | 6.02
4: C4-C5-C6-C7 120°; C6-C7-N8-C9 132°; N8-C9-C10-C11 178° | 7.38
5: C4-C5-C6-C7 -130°; C6-C7-N8-C9 163°; N8-C9-C10-C11 -38° | 8.95